Computed conformers (gas phase, atoms numbered as in the SMILES, hydrogens last, ±0.4 kJ/mol)

**CC=C=CC(N)=O**

conformer: shape | energy above the lowest (kJ/mol)
- 1: C3-C4-C5-N6 -2°; C4-C5-N6-H13 10° | 0.0
- 2: C3-C4-C5-N6 179°; C4-C5-N6-H13 174° | 8.4

**CC(C)[C@@H]1CCCC[C@H](C(F)(F)F)C1**

- 1: C1-C2-C4-C5 75°; C8-C9-C10-F11 -68° | 0.0
- 2: C1-C2-C4-C5 -56°; C8-C9-C10-F11 54° | 0.8
- 3: C1-C2-C4-C5 168°; C8-C9-C10-F11 178° | 5.8
- 4: C1-C2-C4-C5 -161°; C8-C9-C10-F11 -66° | 12.4
- 5: C1-C2-C4-C5 68°; C8-C9-C10-F11 174° | 12.5

**Cc1ccc(Oc2cnccc2C(C)(C)S)cc1**

- 1: C4-C5-O6-C7 -136°; C5-O6-C7-C8 42°; C11-C12-C13-C14 -2°; C12-C13-S16-H33 -68° | 0.0
- 2: C4-C5-O6-C7 39°; C5-O6-C7-C8 49°; C11-C12-C13-C14 -1°; C12-C13-S16-H33 78° | 4.2
- 3: C4-C5-O6-C7 48°; C5-O6-C7-C8 42°; C11-C12-C13-C14 0°; C12-C13-S16-H33 77° | 4.5
- 4: C4-C5-O6-C7 -154°; C5-O6-C7-C8 55°; C11-C12-C13-C14 116°; C12-C13-S16-H33 -70° | 5.2
- 5: C4-C5-O6-C7 151°; C5-O6-C7-C8 -53°; C11-C12-C13-C14 119°; C12-C13-S16-H33 -71° | 5.3

**O=C(CCl)Oc1ccccc1**

- 1: O1-C2-C3-Cl4 5°; O1-C2-O5-C6 0°; C2-O5-C6-C7 121° | 0.0
- 2: O1-C2-C3-Cl4 106°; O1-C2-O5-C6 -6°; C2-O5-C6-C7 113° | 0.6
- 3: O1-C2-C3-Cl4 -100°; O1-C2-O5-C6 -169°; C2-O5-C6-C7 82° | 17.4
- 4: O1-C2-C3-Cl4 0°; O1-C2-O5-C6 -180°; C2-O5-C6-C7 92° | 17.5

**N#C[C@@H](N)Cc1ccccc1**

- 1: C2-C3-N4-H13 61°; C2-C3-C5-C6 -67°; C3-C5-C6-C7 86° | 0.0
- 2: C2-C3-N4-H13 -58°; C2-C3-C5-C6 63°; C3-C5-C6-C7 86° | 3.8
- 3: C2-C3-N4-H13 -60°; C2-C3-C5-C6 176°; C3-C5-C6-C7 -80° | 5.7
- 4: C2-C3-N4-H13 52°; C2-C3-C5-C6 164°; C3-C5-C6-C7 82° | 8.0
- 5: C2-C3-N4-H13 -173°; C2-C3-C5-C6 -68°; C3-C5-C6-C7 83° | 8.5